Calculated positions (Å), relaxed positions (Å), forces (eV/Å, ±0.009) and work on the way back, half of force times distance (eV), a distorted molecule. Atoms in the order of the SMILES, hydrogens last

CC(C)COC(=O)CCF:

atom x y z x0 y0 z0 Fx Fy Fz work
C1 -1.185 -1.772 0.631 -1.140 -1.800 0.708 4.926 -2.280 3.858 0.291
C2 0.071 -1.565 -0.171 0.018 -1.601 -0.261 -5.675 -5.081 -3.750 0.411
C3 0.465 -3.040 -0.646 0.575 -2.935 -0.740 4.690 3.536 1.498 0.373
C4 1.153 -0.995 0.417 1.144 -0.810 0.379 6.342 5.169 1.133 0.428
O5 0.724 0.561 0.932 0.703 0.481 0.843 0.245 -0.151 -2.543 0.117
C6 0.583 1.561 -0.082 0.634 1.437 -0.090 4.392 -6.470 -4.872 0.533
O7 0.926 1.351 -1.345 0.935 1.284 -1.247 -1.800 0.798 6.184 0.268
C8 0.157 2.829 0.401 0.148 2.745 0.485 5.021 -2.098 7.286 0.372
C9 -0.891 3.203 -0.264 -0.923 3.343 -0.392 -6.614 8.085 -10.961 1.373
F10 -2.005 2.491 -0.258 -2.046 2.527 -0.354 -1.858 -2.429 1.359 -0.071
H11 -1.981 -2.262 0.239 -1.944 -2.359 0.233 -1.807 -1.793 -1.565 0.058
H12 -1.504 -0.922 1.031 -1.543 -0.848 1.048 -1.464 3.853 1.517 0.184
H13 -0.726 -2.330 1.585 -0.811 -2.363 1.585 -1.611 0.571 -1.613 0.059
H14 -0.325 -1.138 -1.086 -0.332 -1.035 -1.127 0.904 0.890 -0.316 0.049
H15 -0.203 -3.487 -1.236 -0.202 -3.523 -1.226 -3.317 -2.076 -1.184 0.030
H16 1.254 -2.889 -1.393 1.389 -2.796 -1.450 0.393 0.057 0.137 0.025
H17 0.992 -3.561 0.170 0.953 -3.520 0.102 -0.956 -0.380 -0.289 0.021
H18 2.026 -0.790 -0.408 1.965 -0.669 -0.321 -2.066 -0.338 2.163 0.137
H19 1.653 -1.491 1.341 1.505 -1.312 1.275 -1.339 1.090 -1.364 0.242
H20 0.987 3.556 0.400 1.000 3.426 0.514 -0.522 -0.323 0.127 0.025
H21 -0.280 2.625 1.407 -0.217 2.602 1.498 1.190 0.373 0.227 0.044
H22 -0.634 3.165 -1.497 -0.591 3.401 -1.427 -0.246 0.632 2.962 0.173
H23 -1.279 4.292 -0.089 -1.219 4.328 -0.035 1.173 -1.632 0.007 0.006

Sum of the work: 5.146 eV. Energy above the relaxed shape: 5.250 eV